Calculated geometry and vibrations (isolated molecules, Å, at the energy minimum):

**CC(=O)[C@@](N)(C#N)CC(N)=O, C6H9N3O2**

20
CC(=O)[C@@](N)(C#N)CC(N)=O C6H9N3O2
N -1.1261 -0.6006 -3.0789
H -0.8264 2.1859 -1.3335
C -0.7273 -0.2097 -2.0652
C -0.6594 0.0084 1.7454
H 0.2513 1.3550 2.9480
N -0.0923 1.7584 -0.7859
N -0.1965 1.2385 2.0568
O -0.6679 -0.9294 2.5222
H 0.6207 -2.3343 -0.9914
H -1.4587 -1.1944 0.2057
H -2.1201 0.4385 0.2281
O 2.1510 0.3963 -0.6520
H 0.8538 -1.9780 0.7176
C -0.2296 0.3113 -0.7741
C -1.2047 -0.1456 0.3312
H -0.0665 1.9130 1.3174
H 0.8067 1.9994 -1.1883
H 2.2712 -2.1153 -0.3504
C 1.1801 -0.3137 -0.5685
C 1.2407 -1.7834 -0.2844

Harmonic vibrations (cm^-1): 37, 79, 106, 124, 132, 165, 235, 270, 274, 317, 363, 410, 433, 468, 471, 531, 564, 596, 620, 642, 706, 769, 872, 896, 938, 986, 1003, 1031, 1091, 1141, 1175, 1198, 1272, 1331, 1348, 1397, 1411, 1468, 1484, 1489, 1623, 1629, 1762, 1792, 2273, 3042, 3069, 3116, 3145, 3171, 3495, 3520, 3596, 3696
Zero-point energy: 4.263 eV
Entropy at 298.15 K (vibrations below 60 cm^-1 counted as 60): 443.1 J/(mol K)
Rotational constants (GHz): 1.512, 0.870, 0.834

**CN(C)[C@@H]1CCCC[C@@H]2[C@H]1SC[C@@H]2S(N)(=O)=O, C11H22N2O2S2**

39
CN(C)[C@@H]1CCCC[C@@H]2[C@H]1SC[C@@H]2S(N)(=O)=O C11H22N2O2S2
H -2.4944 0.0576 -1.8996
H -1.4269 -1.9657 0.1230
S 0.6492 1.7738 1.3486
C 2.3217 0.2430 0.0148
C -0.5881 -0.8339 -2.3278
C -1.9783 -1.0637 -0.1589
C 2.1515 1.7196 0.3212
H -3.2699 1.9849 1.0803
H 5.4794 -0.6101 -0.1019
C -1.9659 -0.8738 -1.6744
H 2.6642 -0.2770 0.9125
C 0.0710 0.1093 0.8229
C -1.4337 0.1649 0.5868
H -3.0125 -1.2262 0.1524
C 0.9435 -0.3143 -0.3693
H 1.2431 0.2543 -2.4269
H -2.5377 -0.3272 3.7344
C -2.1944 -0.6763 2.7617
C -3.3783 1.0890 1.6894
H -0.7205 -0.5991 -3.3855
N 4.9655 0.2333 -0.3130
H 5.5294 0.9203 -0.7922
O 3.5644 -1.5027 -1.4407
S 3.6017 -0.0975 -1.1769
H -1.6269 1.0407 -0.0373
H 0.2717 -0.5750 1.6485
H -4.1192 0.4285 1.2130
H -1.2261 -1.1523 2.9027
C 0.4132 0.1551 -1.7292
H -0.1396 -1.8312 -2.2909
H 2.9922 2.1220 0.8810
H -2.9036 -1.4373 2.4060
H -0.0304 1.1509 -1.6401
H -3.7714 1.3808 2.6624
H -2.5434 -1.6747 -2.1408
H 2.0190 2.2910 -0.5951
N -2.0825 0.4633 1.8686
O 3.5491 0.8595 -2.2387
H 1.0141 -1.4038 -0.3909

Harmonic vibrations (cm^-1): 42, 51, 73, 96, 123, 130, 146, 172, 199, 209, 219, 235, 254, 255, 271, 292, 317, 328, 358, 370, 400, 427, 458, 473, 493, 512, 538, 560, 606, 635, 647, 736, 751, 804, 819, 834, 853, 898, 904, 916, 932, 964, 972, 1008, 1037, 1060, 1067, 1072, 1090, 1103, 1116, 1122, 1124, 1147, 1160, 1182, 1188, 1191, 1206, 1231, 1235, 1253, 1264, 1283, 1294, 1311, 1320, 1327, 1339, 1361, 1372, 1386, 1393, 1400, 1402, 1418, 1426, 1447, 1474, 1485, 1491, 1493, 1501, 1502, 1505, 1509, 1512, 1524, 1592, 2942, 2958, 3014, 3020, 3021, 3032, 3043, 3052, 3059, 3065, 3066, 3069, 3073, 3076, 3078, 3080, 3107, 3122, 3125, 3138, 3534, 3647
Zero-point energy: 9.207 eV
Entropy at 298.15 K (vibrations below 60 cm^-1 counted as 60): 559.1 J/(mol K)
Rotational constants (GHz): 0.729, 0.245, 0.210

**C[C@@H]([C@@H]1CCN[C@@H]1OC(F)(F)F)[C@@H](CO)c1nnon1, C10H15F3N4O3**

35
C[C@@H]([C@@H]1CCN[C@@H]1OC(F)(F)F)[C@@H](CO)c1nnon1 C10H15F3N4O3
H 0.7484 0.1952 -1.7304
C -1.2369 0.4885 -1.1452
C 0.8148 0.1878 0.4165
H 0.3232 2.7129 -0.1030
F -3.1201 -0.9872 0.4153
H 0.9370 -2.8968 -2.0217
H -1.4308 3.3756 -1.4422
H 2.5371 1.4917 0.4201
C -3.1211 0.3534 0.3143
O -1.9056 0.8555 0.1379
H 0.3486 0.7726 1.2136
H 2.1866 -2.2195 -0.1544
O 0.6359 -1.7808 4.2377
N 1.8745 -2.2557 3.8322
H 1.3351 2.4990 -1.5273
H -1.5244 -0.5331 -1.3763
C 0.2493 0.7011 -0.9056
F -3.6408 0.8432 1.4274
C 0.4405 -1.2849 0.7185
C 2.3220 0.4252 0.4604
C 1.1013 -2.3368 -0.1640
C 0.7490 -1.5950 2.1449
C 0.3842 2.2265 -1.0767
N -0.0538 -1.3736 3.1427
H 2.8182 -0.0438 -0.3901
H -0.4951 3.0676 -2.9080
H 2.7707 0.0310 1.3714
O 0.5800 -2.1933 -1.4774
H -2.5034 1.4751 -2.4137
N 1.9434 -2.1442 2.5838
C -0.8095 2.6405 -1.9576
H 0.8694 -3.3280 0.2346
F -3.9640 0.6420 -0.6961
N -1.5245 1.3815 -2.1950
H -0.6391 -1.3933 0.6135

Harmonic vibrations (cm^-1): 17, 32, 35, 44, 61, 78, 95, 104, 118, 142, 162, 183, 211, 224, 256, 278, 289, 314, 342, 365, 380, 427, 437, 502, 511, 588, 595, 613, 648, 668, 680, 711, 718, 762, 784, 817, 833, 846, 890, 905, 944, 958, 964, 975, 1001, 1011, 1033, 1049, 1063, 1074, 1090, 1114, 1145, 1155, 1165, 1180, 1192, 1217, 1243, 1252, 1261, 1266, 1284, 1301, 1311, 1315, 1323, 1340, 1343, 1360, 1383, 1398, 1405, 1424, 1429, 1453, 1471, 1475, 1502, 1506, 1511, 1535, 1542, 1588, 3024, 3034, 3039, 3044, 3064, 3070, 3088, 3098, 3099, 3114, 3123, 3127, 3140, 3602, 3856
Zero-point energy: 7.423 eV
Entropy at 298.15 K (vibrations below 60 cm^-1 counted as 60): 599.2 J/(mol K)
Rotational constants (GHz): 0.471, 0.247, 0.202

**C[C@@H]([C@@H]1CCN[C@@H]1OC(F)(F)F)[C@H](CO)c1nnon1, C10H15F3N4O3**

35
C[C@@H]([C@@H]1CCN[C@@H]1OC(F)(F)F)[C@H](CO)c1nnon1 C10H15F3N4O3
C 1.8413 -2.0356 0.7142
H 1.9050 -2.2949 2.6287
C 1.8353 0.2848 1.6301
H -0.5113 -1.6478 2.5229
F 0.1426 0.6348 -4.1090
H 1.5735 -0.2563 -0.3617
H -1.9739 -0.8243 1.9858
H -3.2463 2.4177 -1.1966
H 0.6408 1.3732 -1.4945
H -0.6259 -1.4474 0.0253
H -2.7278 -0.3522 -0.3455
C -0.8523 0.6739 -0.0075
F 0.1535 -1.5083 -3.8601
C -2.3837 0.6689 -0.1810
C -0.8886 -0.7537 2.0366
N 1.9822 1.5698 1.4985
C 1.2431 -0.6279 0.6097
H -2.8906 1.0531 0.6998
O -0.4143 -0.2978 -2.1609
N 2.7210 0.8750 3.4830
H 1.4593 -2.6198 -0.1213
H 2.9278 -1.9656 0.6021
N 2.2991 -0.1355 2.8677
F 1.6730 -0.2968 -2.9285
H -0.6470 0.1120 2.6577
C -0.3766 0.9971 -1.4177
O 1.5032 -2.7505 1.8831
C 0.3638 -0.3622 -3.2339
O 2.5424 1.9760 2.6697
C -0.3036 -0.5994 0.6337
H -3.1889 0.9557 -2.1852
H -0.5611 1.5341 0.6003
N -1.3195 1.9338 -1.8736
C -2.6568 1.5322 -1.4261
H -1.2387 2.1839 -2.8457

Harmonic vibrations (cm^-1): 16, 28, 35, 48, 60, 81, 104, 108, 138, 140, 163, 192, 210, 240, 251, 296, 315, 327, 344, 377, 437, 487, 493, 510, 531, 574, 607, 622, 653, 668, 676, 718, 735, 766, 780, 810, 820, 857, 888, 899, 936, 956, 965, 969, 980, 1013, 1023, 1050, 1061, 1070, 1092, 1118, 1135, 1156, 1164, 1182, 1188, 1219, 1221, 1254, 1263, 1279, 1297, 1304, 1314, 1320, 1324, 1340, 1348, 1375, 1395, 1402, 1407, 1420, 1425, 1441, 1459, 1477, 1504, 1506, 1510, 1521, 1543, 1586, 3014, 3034, 3036, 3048, 3062, 3068, 3080, 3091, 3104, 3109, 3120, 3130, 3158, 3606, 3801
Zero-point energy: 7.437 eV
Entropy at 298.15 K (vibrations below 60 cm^-1 counted as 60): 592.0 J/(mol K)
Rotational constants (GHz): 0.501, 0.223, 0.203

**C[C@@H]([C@@H]1CCN[C@H]1OC(F)(F)F)[C@@H](CO)c1nnon1, C10H15F3N4O3**

35
C[C@@H]([C@@H]1CCN[C@H]1OC(F)(F)F)[C@@H](CO)c1nnon1 C10H15F3N4O3
O 2.0285 -1.7259 3.1312
C -0.2453 2.9956 -0.8149
C 2.8604 0.3008 -1.9029
H 1.0548 0.5951 0.3800
H -2.7017 -0.0586 -0.5036
N 0.7885 0.0057 2.9050
N 1.0295 -2.1044 2.2951
H 0.6937 3.4910 -0.5494
H -2.7289 -2.1610 1.0225
C -1.7456 -2.2894 1.4678
H -1.0128 3.7526 -0.9575
C -0.6227 1.9483 0.2280
N 1.8275 -0.3985 3.4801
F 2.7048 -0.1823 -3.1455
H 0.0265 -1.4182 -0.5043
H -0.3623 2.2490 1.2403
H -1.8879 -2.5176 2.5279
C 0.6033 1.0089 -1.6488
C -1.9022 -0.6302 -0.9770
H 0.4712 0.1970 -2.3618
H -1.5702 -0.1796 1.7609
C 0.2814 -1.0503 2.1629
H 0.2600 2.6349 -2.8246
N -0.1194 2.1661 -2.0148
H -0.2995 -3.5546 1.2139
C -0.6315 -0.6298 -0.1304
H -1.7224 -0.1855 -1.9545
O -1.1435 -3.3709 0.7902
C 0.1480 0.6882 -0.2157
H -1.6973 1.7735 0.1856
F 4.1161 0.6936 -1.7733
C -0.9584 -0.9807 1.3354
O 2.0529 1.3256 -1.6444
H -2.2571 -1.6473 -1.1285
F 2.6616 -0.7411 -1.0750

Harmonic vibrations (cm^-1): 22, 26, 39, 42, 68, 74, 91, 120, 142, 167, 190, 191, 228, 239, 278, 294, 309, 348, 362, 381, 446, 462, 474, 483, 558, 572, 623, 630, 649, 665, 671, 710, 718, 773, 783, 832, 837, 872, 890, 906, 948, 957, 965, 976, 980, 1019, 1029, 1040, 1048, 1077, 1098, 1115, 1140, 1157, 1166, 1178, 1192, 1211, 1216, 1243, 1254, 1261, 1264, 1297, 1314, 1325, 1335, 1357, 1366, 1370, 1392, 1405, 1411, 1425, 1430, 1435, 1464, 1470, 1498, 1503, 1512, 1528, 1534, 1584, 3015, 3025, 3040, 3042, 3056, 3070, 3089, 3101, 3110, 3114, 3122, 3128, 3134, 3571, 3799
Zero-point energy: 7.443 eV
Entropy at 298.15 K (vibrations below 60 cm^-1 counted as 60): 587.2 J/(mol K)
Rotational constants (GHz): 0.427, 0.253, 0.219

**C[C@@H]([C@H]1CCN[C@@H]1OC(F)(F)F)[C@@H](CO)c1nnon1, C10H15F3N4O3**

35
C[C@@H]([C@H]1CCN[C@@H]1OC(F)(F)F)[C@@H](CO)c1nnon1 C10H15F3N4O3
C 1.5865 1.7237 2.1058
H -0.1449 -1.4051 0.0622
N -1.8039 0.0952 -2.0928
H -2.8265 -0.1507 0.4555
H -2.0242 1.8232 0.3834
F 0.3388 -0.1600 -4.1691
H -1.8139 0.1768 -3.0983
H -2.4347 -1.9407 -1.9657
C -0.5116 -0.0606 -1.5385
H 1.1588 0.7671 3.7410
H 0.0858 0.8414 -1.6450
F 1.9954 0.0906 -2.8298
H -0.9251 2.5418 1.5568
H 2.6738 1.6967 2.2232
O 2.2777 -2.3642 2.6760
N 1.5585 -1.2139 2.7075
F 1.6178 -1.8378 -3.7153
H -0.4582 2.4154 -0.1411
H -3.6996 -0.7276 -1.6946
H 1.6094 0.8718 0.1454
C 1.0352 -0.7746 -3.1921
C -0.9793 1.9092 0.6737
H 1.3217 2.6989 1.7052
C -2.6493 -0.9585 -1.5331
O 0.9348 1.6187 3.3529
C -0.3743 0.5377 0.9589
C 1.7376 -0.6726 1.5389
C -0.7535 -0.5141 -0.0927
N 2.5644 -1.4606 0.7535
C 1.1575 0.6349 1.1132
H -0.7673 0.1851 1.9156
C -2.2434 -0.9105 -0.0632
O 0.2699 -1.1503 -2.1717
H -2.3979 -1.8597 0.4448
N 2.8841 -2.4668 1.4295

Harmonic vibrations (cm^-1): 20, 22, 23, 32, 60, 83, 96, 122, 139, 166, 185, 197, 223, 260, 266, 292, 323, 348, 371, 375, 434, 439, 467, 498, 537, 583, 618, 646, 662, 668, 677, 697, 709, 772, 789, 813, 831, 864, 895, 915, 947, 955, 967, 978, 983, 1009, 1020, 1044, 1048, 1096, 1101, 1110, 1128, 1155, 1161, 1174, 1185, 1213, 1218, 1240, 1247, 1255, 1266, 1301, 1308, 1320, 1331, 1355, 1365, 1373, 1389, 1402, 1409, 1420, 1426, 1433, 1466, 1475, 1496, 1503, 1512, 1531, 1535, 1578, 3012, 3023, 3039, 3044, 3058, 3071, 3076, 3109, 3113, 3119, 3122, 3127, 3139, 3584, 3794
Zero-point energy: 7.437 eV
Entropy at 298.15 K (vibrations below 60 cm^-1 counted as 60): 587.1 J/(mol K)
Rotational constants (GHz): 0.449, 0.247, 0.203